# Conformers, computed (isolated molecules, atoms numbered as in the SMILES, hydrogens last, machine-learned potential, ±0.1 kcal/mol)

## N[C@@](O)(CBr)[N+](=O)[O-]

conformer	shape	energy above the lowest (kcal/mol)
1	H9-N1-C2-O3 168°; N1-C2-O3-H11 -157°; N1-C2-C4-Br5 179°; N1-C2-N6-O7 -49°	0.00
2	H9-N1-C2-O3 178°; N1-C2-O3-H11 -162°; N1-C2-C4-Br5 59°; N1-C2-N6-O7 -15°; hydrogen bond O3-H···O8 2.13 Å	0.05
3	H9-N1-C2-O3 77°; N1-C2-O3-H11 16°; N1-C2-C4-Br5 60°; N1-C2-N6-O7 -163°	1.30
4	H9-N1-C2-O3 -68°; N1-C2-O3-H11 -46°; N1-C2-C4-Br5 -58°; N1-C2-N6-O7 110°	1.91
5	H9-N1-C2-O3 -174°; N1-C2-O3-H11 -75°; N1-C2-C4-Br5 173°; N1-C2-N6-O7 -72°	2.44

## C[C@@H]1CCC(=O)[C@@H](C2CC2)C1

conformer	shape	energy above the lowest (kcal/mol)
1	C5-C7-C8-C9 -77°	0.00
2	C5-C7-C8-C9 -176°	2.85
3	C5-C7-C8-C9 -88°	3.49

## C[C@@H]1CCC(=O)[C@H](C2CC2)C1

conformer	shape	energy above the lowest (kcal/mol)
1	C5-C7-C8-C9 88°	0.00
2	C5-C7-C8-C9 -173°	1.50
3	C5-C7-C8-C9 -40°	1.85
4	C5-C7-C8-C9 88°	4.20
5	C5-C7-C8-C9 -172°	4.89

## CC(=O)[C@@H]1CS1

conformer	shape	energy above the lowest (kcal/mol)
1	C1-C2-C4-C5 24°	0.00
2	C1-C2-C4-C5 177°	0.34

## Cc1cscc1C(C)C

conformer	shape	energy above the lowest (kcal/mol)
1	C5-C6-C7-C8 62°	0.00
2	C5-C6-C7-C8 -126°	0.79

## O=Cc1ccc(NCc2cccc(CO)c2)nc1

conformer	shape	energy above the lowest (kcal/mol)
1	O1-C2-C3-C4 0°; C5-C6-N7-C8 -3°; C6-N7-C8-C9 70°; N7-C8-C9-C10 -155°; C12-C13-C14-O15 46°	0.00
2	O1-C2-C3-C4 0°; C5-C6-N7-C8 -169°; C6-N7-C8-C9 90°; N7-C8-C9-C10 -72°; C12-C13-C14-O15 42°	0.56
3	O1-C2-C3-C4 0°; C5-C6-N7-C8 -171°; C6-N7-C8-C9 -176°; N7-C8-C9-C10 73°; C12-C13-C14-O15 -121°	0.59
4	O1-C2-C3-C4 0°; C5-C6-N7-C8 -174°; C6-N7-C8-C9 -173°; N7-C8-C9-C10 68°; C12-C13-C14-O15 45°	0.60
5	O1-C2-C3-C4 179°; C5-C6-N7-C8 -166°; C6-N7-C8-C9 84°; N7-C8-C9-C10 95°; C12-C13-C14-O15 -19°	2.00